Calculated positions (Å), relaxed molecules. Atoms in the order of the SMILES, hydrogens last

29
C7H17NO3S
C -1.660 -1.210 1.915
C -0.768 -0.630 0.845
C 0.699 -0.584 1.213
C 1.510 0.225 0.212
N 1.139 1.633 0.236
C 1.465 2.279 -1.024
C 1.782 2.329 1.335
O -0.865 -1.502 -0.339
S -1.697 -0.934 -1.549
C -1.782 -2.414 -2.487
O -3.000 -0.566 -1.104
O -0.915 0.026 -2.260
H -1.323 -2.208 2.192
H -1.628 -0.574 2.801
H -2.687 -1.264 1.563
H -1.095 0.368 0.557
H 1.080 -1.606 1.273
H 0.783 -0.151 2.211
H 1.307 -0.157 -0.789
H 2.587 0.092 0.401
H 1.155 3.321 -0.986
H 2.545 2.251 -1.239
H 0.930 1.785 -1.831
H 2.880 2.335 1.233
H 1.435 3.360 1.367
H 1.533 1.861 2.285
H -2.326 -2.166 -3.394
H -0.772 -2.735 -2.725
H -2.313 -3.164 -1.912

Bonds of each atom but hydrogen, with their lengths:
C1: C2 1.509, H13 1.089, H14 1.091, H15 1.087
C2: C1 1.509, C3 1.513, O8 1.474, H16 1.089
C3: C2 1.513, C4 1.521, H17 1.092, H18 1.091
C4: C3 1.521, N5 1.456, H19 1.090, H20 1.102
N5: C4 1.456, C6 1.453, C7 1.451
C6: N5 1.453, H21 1.088, H22 1.102, H23 1.087
C7: N5 1.451, H24 1.103, H25 1.088, H26 1.088
O8: C2 1.474, S9 1.574
S9: O8 1.574, C10 1.754, O11 1.425, O12 1.428
C10: S9 1.754, H27 1.086, H28 1.086, H29 1.084
O11: S9 1.425
O12: S9 1.428

Double bonds: S9=O11, S9=O12

SMILES: C[C@@H](CCN(C)C)OS(C)(=O)=O

---

27
C12H13ClO
O 1.335 1.337 1.958
C 0.493 0.365 1.491
C 0.677 -0.939 1.724
C -0.185 -2.023 1.187
C -1.637 -2.123 1.581
C -0.644 -3.115 2.114
C -0.602 0.964 0.664
C -0.132 1.253 -0.741
C 0.659 2.368 -1.017
C 1.121 2.617 -2.304
C 0.785 1.738 -3.324
Cl 1.352 2.042 -4.934
C 0.000 0.621 -3.078
C -0.453 0.387 -1.785
H 2.075 0.918 2.406
H 1.542 -1.236 2.311
H 0.042 -2.347 0.178
H -2.344 -2.461 0.838
H -2.012 -1.378 2.267
H -0.361 -3.022 3.152
H -0.679 -4.124 1.736
H -0.926 1.887 1.146
H -1.443 0.277 0.632
H 0.923 3.044 -0.216
H 1.732 3.481 -2.518
H -0.252 -0.049 -3.886
H -1.065 -0.482 -1.585

Bonds of each atom but hydrogen, with their lengths:
O1: C2 1.368, H15 0.961
C2: O1 1.368, C3 1.337, C7 1.497
C3: C2 1.337, C4 1.485, H16 1.087
C4: C3 1.485, C5 1.508, C6 1.504, H17 1.084
C5: C4 1.508, C6 1.501, H18 1.080, H19 1.080
C6: C4 1.504, C5 1.501, H20 1.080, H21 1.078
C7: C2 1.497, C8 1.509, H22 1.091, H23 1.086
C8: C7 1.509, C9 1.395, C14 1.394
C9: C8 1.395, C10 1.390, H24 1.081
C10: C9 1.390, C11 1.388, H25 1.080
C11: C10 1.388, Cl12 1.734, C13 1.387
Cl12: C11 1.734
C13: C11 1.387, C14 1.390, H26 1.079
C14: C8 1.394, C13 1.390, H27 1.082

Double bond: C2=C3
Aromatic bonds: C8:C9, C8:C14, C9:C10, C10:C11, C11:C13, C13:C14

SMILES: O/C(=C/C1CC1)Cc1ccc(Cl)cc1